Bond dissociation enthalpy by substituent (computed, isolated molecules, 298.15 K, from a machine-learned potential, ±0.6 kcal/mol)

{"substituent": "tert-butyl", "molecule": "CC(C)(C)CNC(=O)c1cccc(C#N)c1", "product": "CC(C)(C)CNC(=O)c1[c]ccc(C#N)c1 + [H]", "bond_dissociation_enthalpy_kcal_per_mol": 111.4}
{"substituent": "dimethylamino", "molecule": "CN(C)CNC(=O)c1cccc(C#N)c1", "product": "CN(C)CNC(=O)c1[c]ccc(C#N)c1 + [H]", "bond_dissociation_enthalpy_kcal_per_mol": 111.5}
{"substituent": "ethyl", "molecule": "CCCNC(=O)c1cccc(C#N)c1", "product": "CCCNC(=O)c1[c]ccc(C#N)c1 + [H]", "bond_dissociation_enthalpy_kcal_per_mol": 111.5}
{"substituent": "mercapto", "molecule": "N#Cc1cccc(C(=O)NCS)c1", "product": "N#Cc1cc[c]c(C(=O)NCS)c1 + [H]", "bond_dissociation_enthalpy_kcal_per_mol": 111.5}
{"substituent": "methyl", "molecule": "CCNC(=O)c1cccc(C#N)c1", "product": "CCNC(=O)c1[c]ccc(C#N)c1 + [H]", "bond_dissociation_enthalpy_kcal_per_mol": 111.5}
{"substituent": "methylthio", "molecule": "CSCNC(=O)c1cccc(C#N)c1", "product": "CSCNC(=O)c1[c]ccc(C#N)c1 + [H]", "bond_dissociation_enthalpy_kcal_per_mol": 111.5}
{"substituent": "H", "molecule": "CNC(=O)c1cccc(C#N)c1", "product": "CNC(=O)c1[c]ccc(C#N)c1 + [H]", "bond_dissociation_enthalpy_kcal_per_mol": 111.5}
{"substituent": "trifluoromethyl", "molecule": "N#Cc1cccc(C(=O)NCC(F)(F)F)c1", "product": "N#Cc1cc[c]c(C(=O)NCC(F)(F)F)c1 + [H]", "bond_dissociation_enthalpy_kcal_per_mol": 111.6}
{"substituent": "vinyl", "molecule": "C=CCNC(=O)c1cccc(C#N)c1", "product": "C=CCNC(=O)c1[c]ccc(C#N)c1 + [H]", "bond_dissociation_enthalpy_kcal_per_mol": 111.6}
{"substituent": "acetoxy", "molecule": "CC(=O)OCNC(=O)c1cccc(C#N)c1", "product": "CC(=O)OCNC(=O)c1[c]ccc(C#N)c1 + [H]", "bond_dissociation_enthalpy_kcal_per_mol": 111.6}
{"substituent": "methylsulfonyl", "molecule": "CS(=O)(=O)CNC(=O)c1cccc(C#N)c1", "product": "CS(=O)(=O)CNC(=O)c1[c]ccc(C#N)c1 + [H]", "bond_dissociation_enthalpy_kcal_per_mol": 111.6}
{"substituent": "cyano", "molecule": "N#CCNC(=O)c1cccc(C#N)c1", "product": "N#CCNC(=O)c1[c]ccc(C#N)c1 + [H]", "bond_dissociation_enthalpy_kcal_per_mol": 111.7}
{"substituent": "ethynyl", "molecule": "C#CCNC(=O)c1cccc(C#N)c1", "product": "C#CCNC(=O)c1[c]ccc(C#N)c1 + [H]", "bond_dissociation_enthalpy_kcal_per_mol": 111.7}
{"substituent": "acetyl", "molecule": "CC(=O)CNC(=O)c1cccc(C#N)c1", "product": "CC(=O)CNC(=O)c1[c]ccc(C#N)c1 + [H]", "bond_dissociation_enthalpy_kcal_per_mol": 111.7}
{"substituent": "carboxy", "molecule": "N#Cc1cccc(C(=O)NCC(=O)O)c1", "product": "N#Cc1cc[c]c(C(=O)NCC(=O)O)c1 + [H]", "bond_dissociation_enthalpy_kcal_per_mol": 111.8}
{"substituent": "acetamido", "molecule": "CC(=O)NCNC(=O)c1cccc(C#N)c1", "product": "CC(=O)NCNC(=O)c1[c]ccc(C#N)c1 + [H]", "bond_dissociation_enthalpy_kcal_per_mol": 111.9}
{"substituent": "aminomethyl", "molecule": "N#Cc1cccc(C(=O)NCCN)c1", "product": "N#Cc1cc[c]c(C(=O)NCCN)c1 + [H]", "bond_dissociation_enthalpy_kcal_per_mol": 112.0}
{"substituent": "carbamoyl", "molecule": "N#Cc1cccc(C(=O)NCC(N)=O)c1", "product": "N#Cc1cc[c]c(C(=O)NCC(N)=O)c1 + [H]", "bond_dissociation_enthalpy_kcal_per_mol": 112.0}
{"substituent": "nitro", "molecule": "N#Cc1cccc(C(=O)NC[N+](=O)[O-])c1", "product": "N#Cc1cc[c]c(C(=O)NC[N+](=O)[O-])c1 + [H]", "bond_dissociation_enthalpy_kcal_per_mol": 112.0}
{"substituent": "hydroxy", "molecule": "N#Cc1cccc(C(=O)NCO)c1", "product": "N#Cc1cc[c]c(C(=O)NCO)c1 + [H]", "bond_dissociation_enthalpy_kcal_per_mol": 112.0}